Computed proton affinities of Cc1nc(S)cs1 (isolated molecules, 298.15 K, ±0.4 kcal/mol):

| ion formed | atom | proton affinity (kcal/mol) |
| --- | --- | --- |
| Cc1nc([SH2+])cs1 | S | 188.8 |